**Electron affinities of radicals, computed (isolated molecules, 298.15 K, ±2 kJ/mol)**

radical: anion; electron affinity (kJ/mol)
- CCC#C[CH]C#N: CCC#C[CH-]C#N; 179
- CCC#C[CH]C=O: CCC#C[CH-]C=O; 192
- CCC#CCC[NH]: CCC#CCC[NH-]; 86
- CCCC#C[CH]C(=O)O: CCCC#C[CH-]C(=O)O; 189
- CCCC#CCC([O])=O: CCCC#CCC(=O)[O-]; 347
- CCCC#C[CH]C(C)=O: CCCC#C[CH-]C(C)=O; 182
- [CH2]C(=O)CC#CCCC: [CH2-]C(=O)CC#CCCC; 192
- CCCC#CCC[NH]: CCCC#CCC[NH-]; 88
- CN(C)CC#CCC[NH]: CN(C)CC#CCC[NH-]; 98
- CN(C)CC#CC[S]: CN(C)CC#CC[S-]; 226